Conformers, calculated (isolated molecules, atoms numbered as in the SMILES, hydrogens last, from a machine-learned potential, ±0.4 kJ/mol):

CCc1cc(C(C)C)on1

| conformer | shape | relative energy (kJ/mol) |
| --- | --- | --- |
| 1 | C1-C2-C3-C4 -61°; C4-C5-C6-C7 116° | 0.0 |
| 2 | C1-C2-C3-C4 -67°; C4-C5-C6-C7 -125° | 1.5 |

CNc1[nH]c(CF)c(NOC)c1F

| conformer | shape | relative energy (kJ/mol) |
| --- | --- | --- |
| 1 | C1-N2-C3-N4 103°; N4-C5-C6-F7 75°; C5-C8-N9-O10 105°; C8-N9-O10-C11 -100° | 0.0 |
| 2 | C1-N2-C3-N4 103°; N4-C5-C6-F7 -91°; C5-C8-N9-O10 34°; C8-N9-O10-C11 -122° | 7.6 |
| 3 | C1-N2-C3-N4 -105°; N4-C5-C6-F7 -89°; C5-C8-N9-O10 32°; C8-N9-O10-C11 -122° | 7.8 |